Enthalpies of isomers of C9H12BNO2 (calculated, isolated molecules, 298.15 K, machine-learned potential, ±1 kJ/mol)

isomer,ΔH relative to the lowest isomer listed (kJ/mol)
Nc1ccc([C@H]2C[C@H]2B(O)O)cc1,0
Nc1ccc([C@H]2C[C@@H]2B(O)O)cc1,1